Bond strengths (computed, gas phase, 298.15 K, ±0.5 kcal/mol)

O=C([SiH3])C(=O)c1ccc(F)cc1

bond	radicals formed	bond dissociation enthalpy (kcal/mol)
C-C	O=[C][SiH3] + O=[C]c1ccc(F)cc1	65.1
C-Si	O=[C]C(=O)c1ccc(F)cc1 + [SiH3]	69.8
Si-H	O=C([SiH2])C(=O)c1ccc(F)cc1 + hydrogen atom, [H]	88.3
C-C	O=[C]C(=O)[SiH3] + Fc1cc[c]cc1	94.2
C-H	O=C([SiH3])C(=O)c1[c]cc(F)cc1 + hydrogen atom, [H]	112.4
C-H	O=C([SiH3])C(=O)c1c[c]c(F)cc1 + hydrogen atom, [H]	115.4
C-F	O=C([SiH3])C(=O)c1cc[c]cc1 + fluorine atom, [F]	126.8

O=CC(=O)B(O)O

bond	radicals formed	bond dissociation enthalpy (kcal/mol)
C-C	formyl radical, [CH]=O + O=[C]B(O)O	67.7
C-H	O=[C]C(=O)B(O)O + hydrogen atom, [H]	81.0
C-B	O=[C]C=O + O[B]O	91.1
O-H	[O]B(O)C(=O)C=O + hydrogen atom, [H]	111.2
B-O	O=CC(=O)[B]O + hydroxyl radical, [OH]	146.9

O=CC(=O)C(=O)CCO

bond	radicals formed	bond dissociation enthalpy (kcal/mol)
C-C	formyl radical, [CH]=O + O=[C]C(=O)CCO	66.9
C-C	O=[C]C=O + O=[C]CCO	68.1
C-C	O=[C]C(=O)C=O + [CH2]CO	77.2
C-H	O=[C]C(=O)C(=O)CCO + hydrogen atom, [H]	78.6
C-C	[CH2]C(=O)C(=O)C=O + [CH2]O	81.3
C-H	O=CC(=O)C(=O)[CH]CO + hydrogen atom, [H]	92.3
C-H	O=CC(=O)C(=O)C[CH]O + hydrogen atom, [H]	95.6
C-O	[CH2]CC(=O)C(=O)C=O + hydroxyl radical, [OH]	95.7
O-H	[O]CCC(=O)C(=O)C=O + hydrogen atom, [H]	107.0